Heats of reaction, calculated (gas phase, 298.15 K, machine-learned potential, ±3 kJ/mol):

reaction: type | heat of reaction (kJ/mol) | ΔG (kJ/mol)
FC1CCCC(S)N1 + chlorine, ClCl ⇌ FC1CC(Cl)CC(S)N1 + hydrogen chloride, Cl: chlorination of a saturated carbon | -108 | -106
N#CC1CCCC(F)N1 + chlorine, ClCl ⇌ N#CC1CCCC(F)(Cl)N1 + hydrogen chloride, Cl: chlorination of a saturated carbon | -149 | -145
N#CC1CCCC(S)N1 + chlorine, ClCl ⇌ N#CC1(Cl)CCCC(S)N1 + hydrogen chloride, Cl: chlorination of a saturated carbon | -134 | -131
N#CC1CCCCN1 + chlorine, ClCl ⇌ N#CC1CC(Cl)CCN1 + hydrogen chloride, Cl: chlorination of a saturated carbon | -122 | -121
NC(=O)C1CCCCN1 + chlorine, ClCl ⇌ NC(=O)C1CC(Cl)CCN1 + hydrogen chloride, Cl: chlorination of a saturated carbon | -131 | -129
NC1CCCC(C=O)N1 + methane, C ⇌ formaldehyde, C=O + CC1CCCC(N)N1: exchange of groups with methane | 37 | 32
NC1CCCC(F)N1 + chlorine, ClCl ⇌ NC1CCC(Cl)C(F)N1 + hydrogen chloride, Cl: chlorination of a saturated carbon | -127 | -124
NC1CCCC(N)N1 + chlorine, ClCl ⇌ NC1CCC(Cl)C(N)N1 + hydrogen chloride, Cl: chlorination of a saturated carbon | -136 | -134
NC1CCCCN1 + chlorine, ClCl ⇌ NC1(Cl)CCCCN1 + hydrogen chloride, Cl: chlorination of a saturated carbon | -163 | -161
NCC1CCCC(N)N1 + methane, C ⇌ CC1CCCC(N)N1 + methylamine, CN: exchange of groups with methane | 24 | 16
NCC1CCCCN1 + chlorine, ClCl ⇌ NCC1CCCC(Cl)N1 + hydrogen chloride, Cl: chlorination of a saturated carbon | -161 | -158
O=[N+]([O-])C1CCCCN1 + chlorine, ClCl ⇌ O=[N+]([O-])C1NCCCC1Cl + hydrogen chloride, Cl: chlorination of a saturated carbon | -106 | -104